Calculated effects of one substituent (gas phase, 298.15 K, machine-learned potential, ±0.5 kcal/mol):

**Bond dissociation enthalpy**

substituent	molecule	product	bond dissociation enthalpy (kcal/mol)
nitro	O=C(C[N+](=O)[O-])c1ccccc1	O=C(C[N+](=O)[O-])c1c[c]ccc1 + [H]	113.3
tert-butyl	CC(C)(C)CC(=O)c1ccccc1	CC(C)(C)CC(=O)c1c[c]ccc1 + [H]	112.6
acetyl	CC(=O)CC(=O)c1ccccc1	CC(=O)CC(=O)c1c[c]ccc1 + [H]	112.8
acetamido	CC(=O)NCC(=O)c1ccccc1	CC(=O)NCC(=O)c1c[c]ccc1 + [H]	112.9
aminomethyl	NCCC(=O)c1ccccc1	NCCC(=O)c1c[c]ccc1 + [H]	112.7
bromo	O=C(CBr)c1ccccc1	O=C(CBr)c1c[c]ccc1 + [H]	112.9
cyano	N#CCC(=O)c1ccccc1	N#CCC(=O)c1c[c]ccc1 + [H]	113.1
benzyl	O=C(CCc1ccccc1)c1ccccc1	O=C(CCc1ccccc1)c1c[c]ccc1 + [H]	112.7

substituent	molecule	product	bond dissociation enthalpy (kcal/mol)
fluoromethyl	O=C(NCF)NCCl	O=[C]NCCl + [NH]CF	95.8
chloromethyl	O=C(NCCl)NCCl	O=[C]NCCl + [NH]CCl	96.1
H	NC(=O)NCCl	[NH2] + O=[C]NCCl	98.7
allyl	C=CCNC(=O)NCCl	C=CC[NH] + O=[C]NCCl	96.6
methylthio	CSNC(=O)NCCl	CS[NH] + O=[C]NCCl	78.8
bromo	O=C(NBr)NCCl	O=[C]NCCl + [NH]Br	83.8

**Proton affinity**

substituent	molecule	product	proton affinity (kcal/mol)
acetamido	C#CCNC(=O)C(N)NC(C)=O	C#CCNC(=O)C([NH3+])NC(C)=O	219.9
cyano	C#CCNC(=O)C(N)C#N	C#CCNC(=O)C([NH3+])C#N	206.7
hydroxymethyl	C#CCNC(=O)C(N)CO	C#CCNC(=O)C([NH3+])CO	221.4
nitro	C#CCNC(=O)C(N)[N+](=O)[O-]	C#CCNC(=O)C([NH3+])[N+](=O)[O-]	205.1
acetyl	C#CCNC(=O)C(N)C(C)=O	C#CCNC(=O)C([NH3+])C(C)=O	219.7
vinyl	C#CCNC(=O)C(N)C=C	C#CCNC(=O)C([NH3+])C=C	222.4
acetoxy	C#CCNC(=O)C(N)OC(C)=O	C#CCNC(=O)C([NH3+])OC(C)=O	216.8
bromo	C#CCNC(=O)C(N)Br	C#CCNC(=O)C([NH3+])Br	209.2